Computed effects of one substituent (isolated molecules, 298.15 K, ±2 kJ/mol):

Bond dissociation enthalpy:

substituent       molecule               product                        bond dissociation enthalpy (kJ/mol)
mercapto          CC(=O)OC(C)CS          CC(=O)O[CH]CS + [CH3]          373
trifluoromethoxy  CC(=O)OC(C)COC(F)(F)F  CC(=O)O[CH]COC(F)(F)F + [CH3]  378
methoxycarbonyl   COC(=O)CC(C)OC(C)=O    COC(=O)C[CH]OC(C)=O + [CH3]    380
hydroxy           CC(=O)OC(C)CO          CC(=O)O[CH]CO + [CH3]          381
acetoxy           CC(=O)OCC(C)OC(C)=O    CC(=O)O[CH]COC(C)=O + [CH3]    383

substituent      molecule                      product                             bond dissociation enthalpy (kJ/mol)
trifluoromethyl  FC(F)(F)CNc1cccc(C(F)(F)F)c1  [NH]CC(F)(F)F + FC(F)(F)c1c[c]ccc1  424
ethyl            CCCNc1cccc(C(F)(F)F)c1        CCC[NH] + FC(F)(F)c1c[c]ccc1        425
cyclopropyl      FC(F)(F)c1cccc(NCC2CC2)c1     FC(F)(F)c1c[c]ccc1 + [NH]CC1CC1     428
fluoro           FCNc1cccc(C(F)(F)F)c1         [NH]CF + FC(F)(F)c1c[c]ccc1         429
bromo            FC(F)(F)c1cccc(NCBr)c1        FC(F)(F)c1c[c]ccc1 + [NH]CBr        436

Proton affinity:

substituent                molecule                    product                          proton affinity (kJ/mol)
4-(trifluoromethyl)phenyl  CC(=N)OCc1ccc(C(F)(F)F)cc1  CC(=[NH2+])OCc1ccc(C(F)(F)F)cc1  936
fluoromethyl               CC(=N)OCCF                  CC(=[NH2+])OCCF                  940
2-furyl                    CC(=N)OCc1ccco1             CC(=[NH2+])OCc1ccco1             960
4-methylphenyl             CC(=N)OCc1ccc(C)cc1         CC(=[NH2+])OCc1ccc(C)cc1         966
2-oxopropyl                CC(=N)OCCC(C)=O             CC(=[NH2+])OCCC(C)=O             978